Heats of reaction, calculated (isolated molecules, 298.15 K, ±0.6 kcal/mol)

{"reaction": "O=[N+]([O-])C1CCCSC1 + 3 [H][H] (hydrogen) ⇌ NC1CCCSC1 + 2 O (water)", "type": "reduction of the nitro group with hydrogen", "reaction_enthalpy_kcal_per_mol": -103.7, "delta_g_kcal_per_mol": -100.3}
{"reaction": "O=[N+]([O-])C1CCCSC1 + ClCl (chlorine) ⇌ O=[N+]([O-])C1CCCSC1Cl + Cl (hydrogen chloride)", "type": "chlorination of a saturated carbon", "reaction_enthalpy_kcal_per_mol": -27.6, "delta_g_kcal_per_mol": -26.7}